Bond strengths, calculated (isolated molecules, 298.15 K, ±0.5 kcal/mol)

COc1cnnc(S)c1

| bond | radicals formed | bond dissociation enthalpy (kcal/mol) |
| --- | --- | --- |
| C-O | [CH3] (methyl radical) + [O]c1cnnc(S)c1 | 73.3 |
| C-S | COc1c[c]nnc1 + [SH] (sulfanyl radical) | 85.9 |
| S-H | COc1cnnc([S])c1 + [H] (hydrogen atom) | 87.5 |
| C-H | [CH2]Oc1cnnc(S)c1 + [H] (hydrogen atom) | 99.1 |
| C-O | C[O] (methoxy radical) + Sc1c[c]cnn1 | 102.7 |
| C-H | COc1[c]nnc(S)c1 + [H] (hydrogen atom) | 108.1 |
| C-H | COc1[c]c(S)nnc1 + [H] (hydrogen atom) | 111.8 |

CC(=O)Nc1nccc(S(C)(=O)=O)n1

| bond | radicals formed | bond dissociation enthalpy (kcal/mol) |
| --- | --- | --- |
| C-S | CC(=O)Nc1nccc([S](=O)=O)n1 + [CH3] (methyl radical) | 73.0 |
| C-S | CC(=O)Nc1n[c]ccn1 + C[S](=O)=O | 74.1 |
| C-C | [CH3] (methyl radical) + CS(=O)(=O)c1ccnc(N[C]=O)n1 | 88.9 |
| C-N | C[C]=O (acetyl radical) + CS(=O)(=O)c1ccnc([NH])n1 | 92.0 |
| C-H | [CH2]C(=O)Nc1nccc(S(C)(=O)=O)n1 + [H] (hydrogen atom) | 98.0 |
| C-H | [CH2]S(=O)(=O)c1ccnc(NC(C)=O)n1 + [H] (hydrogen atom) | 104.9 |
| N-H | CC(=O)[N]c1nccc(S(C)(=O)=O)n1 + [H] (hydrogen atom) | 106.9 |
| C-H | CC(=O)Nc1n[c]cc(S(C)(=O)=O)n1 + [H] (hydrogen atom) | 107.4 |
| C-N | CC([NH])=O + CS(=O)(=O)c1ccn[c]n1 | 113.5 |
| C-H | CC(=O)Nc1nc[c]c(S(C)(=O)=O)n1 + [H] (hydrogen atom) | 118.5 |

C=Cc1cccnc1P(=O)(O)O

| bond | radicals formed | bond dissociation enthalpy (kcal/mol) |
| --- | --- | --- |
| C-P | C=Cc1[c]nccc1 + O=[P](O)O | 96.8 |
| C-H | C=[C]c1cccnc1P(=O)(O)O + [H] (hydrogen atom) | 103.5 |
| C-H | C=Cc1cc[c]nc1P(=O)(O)O + [H] (hydrogen atom) | 109.4 |
| C-H | [CH]=Cc1cccnc1P(=O)(O)O + [H] (hydrogen atom) | 111.0 |
| C-H | C=Cc1[c]ccnc1P(=O)(O)O + [H] (hydrogen atom) | 112.3 |
| C-H | C=Cc1c[c]cnc1P(=O)(O)O + [H] (hydrogen atom) | 113.8 |
| O-H | C=Cc1cccnc1P([O])(=O)O + [H] (hydrogen atom) | 114.2 |
| C-C | [CH]=C (vinyl radical) + O=P(O)(O)c1[c]cccn1 | 117.9 |
| O-P | C=Cc1cccnc1[P](=O)O + [OH] (hydroxyl radical) | 119.8 |